Conformers (computed, gas phase, atoms numbered as in the SMILES, hydrogens last, machine-learned potential, ±0.1 kcal/mol)

**F/C=C\C=C\Br**

conformer: shape | energy above the lowest (kcal/mol)
- 1: C2-C3-C4-C5 180° | 0.00
- 2: C2-C3-C4-C5 0° | 2.07

**Nc1ccc([C@H]2COC(=O)[C@H]2Cl)cc1**

- 1: H15-N1-C2-C3 157°; C4-C5-C6-C7 -171° | 0.00
- 2: H15-N1-C2-C3 27°; C4-C5-C6-C7 147° | 0.18